**Calculated bond strengths (gas phase, 298.15 K, from a machine-learned potential, ±0.5 kcal/mol)**

**CS(=O)(=O)CCCCS**

{"bond": "C-S", "radicals_formed": "methyl radical, [CH3] + O=[S](=O)CCCCS", "bond_dissociation_enthalpy_kcal_per_mol": 70.9}
{"bond": "C-S", "radicals_formed": "C[S](=O)=O + [CH2]CCCS", "bond_dissociation_enthalpy_kcal_per_mol": 72.1}
{"bond": "C-S", "radicals_formed": "[CH2]CCCS(C)(=O)=O + sulfanyl radical, [SH]", "bond_dissociation_enthalpy_kcal_per_mol": 74.8}
{"bond": "C-C", "radicals_formed": "[CH2]CCS(C)(=O)=O + [CH2]S", "bond_dissociation_enthalpy_kcal_per_mol": 83.4}
{"bond": "S-H", "radicals_formed": "CS(=O)(=O)CCCC[S] + hydrogen atom, [H]", "bond_dissociation_enthalpy_kcal_per_mol": 86.5}
{"bond": "C-C", "radicals_formed": "[CH2]CS(C)(=O)=O + [CH2]CS", "bond_dissociation_enthalpy_kcal_per_mol": 87.5}
{"bond": "C-C", "radicals_formed": "[CH2]S(C)(=O)=O + [CH2]CCS", "bond_dissociation_enthalpy_kcal_per_mol": 92.4}
{"bond": "C-H", "radicals_formed": "CS(=O)(=O)CCC[CH]S + hydrogen atom, [H]", "bond_dissociation_enthalpy_kcal_per_mol": 93.2}
{"bond": "C-H", "radicals_formed": "CS(=O)(=O)C[CH]CCS + hydrogen atom, [H]", "bond_dissociation_enthalpy_kcal_per_mol": 97.5}
{"bond": "C-H", "radicals_formed": "CS(=O)(=O)CC[CH]CS + hydrogen atom, [H]", "bond_dissociation_enthalpy_kcal_per_mol": 98.0}
{"bond": "C-H", "radicals_formed": "CS(=O)(=O)[CH]CCCS + hydrogen atom, [H]", "bond_dissociation_enthalpy_kcal_per_mol": 99.8}
{"bond": "C-H", "radicals_formed": "[CH2]S(=O)(=O)CCCCS + hydrogen atom, [H]", "bond_dissociation_enthalpy_kcal_per_mol": 104.2}

**CCCC=CCSC**

{"bond": "C-S", "radicals_formed": "[CH2]C=CCCC + C[S]", "bond_dissociation_enthalpy_kcal_per_mol": 59.6}
{"bond": "C-C", "radicals_formed": "ethyl radical, [CH2]C + [CH2]C=CCSC", "bond_dissociation_enthalpy_kcal_per_mol": 74.1}
{"bond": "C-S", "radicals_formed": "CCCC=CC[S] + methyl radical, [CH3]", "bond_dissociation_enthalpy_kcal_per_mol": 74.8}
{"bond": "C-H", "radicals_formed": "CCCC=C[CH]SC + hydrogen atom, [H]", "bond_dissociation_enthalpy_kcal_per_mol": 82.7}
{"bond": "C-H", "radicals_formed": "CC[CH]C=CCSC + hydrogen atom, [H]", "bond_dissociation_enthalpy_kcal_per_mol": 86.8}
{"bond": "C-C", "radicals_formed": "methyl radical, [CH3] + [CH2]CC=CCSC", "bond_dissociation_enthalpy_kcal_per_mol": 89.8}
{"bond": "C-H", "radicals_formed": "[CH2]SCC=CCCC + hydrogen atom, [H]", "bond_dissociation_enthalpy_kcal_per_mol": 93.9}
{"bond": "C-C", "radicals_formed": "[CH]=CCCC + [CH2]SC", "bond_dissociation_enthalpy_kcal_per_mol": 94.6}
{"bond": "C-H", "radicals_formed": "C[CH]CC=CCSC + hydrogen atom, [H]", "bond_dissociation_enthalpy_kcal_per_mol": 98.9}
{"bond": "C-C", "radicals_formed": "[CH2]CC + [CH]=CCSC", "bond_dissociation_enthalpy_kcal_per_mol": 101.3}
{"bond": "C-H", "radicals_formed": "[CH2]CCC=CCSC + hydrogen atom, [H]", "bond_dissociation_enthalpy_kcal_per_mol": 101.5}
{"bond": "C-H", "radicals_formed": "CCC[C]=CCSC + hydrogen atom, [H]", "bond_dissociation_enthalpy_kcal_per_mol": 108.5}
{"bond": "C-H", "radicals_formed": "CCCC=[C]CSC + hydrogen atom, [H]", "bond_dissociation_enthalpy_kcal_per_mol": 109.8}

**CSCCCC(C)=O**

{"bond": "C-S", "radicals_formed": "methyl radical, [CH3] + CC(=O)CCC[S]", "bond_dissociation_enthalpy_kcal_per_mol": 74.0}
{"bond": "C-S", "radicals_formed": "C[S] + [CH2]CCC(C)=O", "bond_dissociation_enthalpy_kcal_per_mol": 74.6}
{"bond": "C-C", "radicals_formed": "[CH2]SC + [CH2]CC(C)=O", "bond_dissociation_enthalpy_kcal_per_mol": 83.3}
{"bond": "C-C", "radicals_formed": "[CH2]CSC + [CH2]C(C)=O", "bond_dissociation_enthalpy_kcal_per_mol": 84.8}
{"bond": "C-C", "radicals_formed": "[CH2]CCSC + acetyl radical, C[C]=O", "bond_dissociation_enthalpy_kcal_per_mol": 85.5}
{"bond": "C-C", "radicals_formed": "CSCCC[C]=O + methyl radical, [CH3]", "bond_dissociation_enthalpy_kcal_per_mol": 85.8}
{"bond": "C-H", "radicals_formed": "CSCC[CH]C(C)=O + hydrogen atom, [H]", "bond_dissociation_enthalpy_kcal_per_mol": 92.3}
{"bond": "C-H", "radicals_formed": "CS[CH]CCC(C)=O + hydrogen atom, [H]", "bond_dissociation_enthalpy_kcal_per_mol": 93.9}
{"bond": "C-H", "radicals_formed": "[CH2]SCCCC(C)=O + hydrogen atom, [H]", "bond_dissociation_enthalpy_kcal_per_mol": 94.0}
{"bond": "C-H", "radicals_formed": "[CH2]C(=O)CCCSC + hydrogen atom, [H]", "bond_dissociation_enthalpy_kcal_per_mol": 96.6}
{"bond": "C-H", "radicals_formed": "CSC[CH]CC(C)=O + hydrogen atom, [H]", "bond_dissociation_enthalpy_kcal_per_mol": 98.2}